**Enthalpies of isomers of C5H4F3NO2S2, calculated (isolated molecules, 298.15 K, ±2 kJ/mol)**

| isomer | ΔH relative to the lowest isomer listed (kJ/mol) |
| --- | --- |
| CS(=O)(=O)c1nscc1C(F)(F)F | 39 |
| CS(=O)(=O)c1csc(C(F)(F)F)n1 | 24 |
| CS(=O)(=O)c1nc(C(F)(F)F)cs1 | 21 |
| NS(=O)(=O)c1sccc1C(F)(F)F | 0 |